A distorted molecule: computed positions (Å) and forces (eV/Å, ±0.009); atoms in the order of the SMILES, hydrogens last

**C[Si](C)(C)CC(=O)/C=C\Br**

Energy above the relaxed shape: 4.440 eV

23
positions, forces
C 2.230 -0.544 1.221 -4.302 -4.341 1.354
Si 0.570 -0.818 0.492 -0.360 2.109 -3.205
C 0.822 -0.541 -1.495 2.209 5.028 3.952
C -0.121 -2.477 0.581 1.887 -2.888 1.319
C -0.703 0.462 1.188 2.565 1.507 -5.811
C -1.823 0.610 0.109 15.775 12.472 2.174
O -2.609 -0.079 -0.047 -15.645 -14.625 -1.518
C -1.781 1.674 -0.881 0.538 5.804 -3.091
C -0.897 2.737 -1.188 -4.397 -1.168 -1.335
Br 0.712 3.157 -0.542 1.960 0.299 0.944
H 2.081 -0.705 2.242 0.054 0.033 1.949
H 2.558 0.335 1.048 2.641 5.780 -1.368
H 2.752 -1.358 0.906 2.213 -1.858 -1.176
H 1.413 0.569 -1.690 -2.115 -2.881 0.408
H 1.532 -1.192 -1.809 2.114 -2.324 -0.891
H -0.035 -0.671 -2.020 -2.517 0.061 -1.719
H 0.542 -3.276 0.046 -0.912 1.480 0.986
H -1.080 -2.590 0.137 -0.951 0.131 -0.075
H -0.127 -2.758 1.688 -0.364 -0.014 -1.379
H -1.256 0.047 1.860 -2.612 -2.187 5.182
H -0.144 1.375 1.360 -0.394 0.108 0.569
H -2.771 1.838 -1.511 2.066 -0.833 1.448
H -1.245 3.533 -1.954 0.546 -1.697 1.287